## Computed geometry (gas phase, Å, at the energy minimum)

### CC(C)(C)/C=C\[C@H]1C[C@H]1[SiH3], C9H18Si

28
C9H18Si
H 1.994 -1.954 -0.726
H 1.230 4.157 0.954
C -1.025 -0.706 0.467
C -0.632 1.180 -1.217
C 0.143 -1.650 0.315
H 0.150 -2.008 2.461
H -1.721 -1.034 1.236
Si 0.539 2.852 0.896
H 1.559 -0.251 -0.567
H 0.730 -1.278 -1.747
H -2.248 0.930 0.220
H -0.287 0.590 -2.051
H -1.061 2.880 -2.581
H 1.653 -2.455 1.646
C -0.410 -3.038 -0.024
C 0.848 -1.718 1.675
C -1.066 2.572 -1.547
C 1.162 -1.249 -0.747
H 1.131 2.466 -1.520
H -1.867 2.990 -0.951
H 1.274 -0.750 1.938
H -0.758 2.970 1.592
C 0.271 2.361 -0.868
H -1.122 -3.370 0.733
H 0.401 -3.766 -0.070
H 1.374 1.858 1.605
H -0.919 -3.028 -0.988
C -1.343 0.448 -0.135

Rotational constants (GHz): 1.843, 0.650, 0.576

### CC(C)(C)/C=C\[C@H]1C[C@@H]1[SiH3], C9H18Si

28
C9H18Si
H -1.010 0.478 0.922
H -2.129 -2.360 0.520
C 2.828 -0.204 -0.809
Si -2.159 -1.410 2.871
H -3.328 -2.124 3.427
H 0.411 1.944 0.396
C 1.282 1.291 0.433
H 0.889 2.366 -2.057
H 2.617 2.367 -1.673
C -1.443 -0.281 0.293
H 1.135 0.548 1.216
C 0.458 -0.270 -1.432
H -3.421 -0.618 -0.642
H 2.711 -0.989 -0.062
H -1.295 -1.340 -1.566
C -0.735 -0.641 -0.949
H 2.143 1.901 0.710
H 0.719 -0.711 -2.391
H 3.672 0.425 -0.519
H -2.199 -0.003 3.325
H 3.068 -0.674 -1.763
H -0.934 -2.047 3.396
C -2.944 -0.334 0.285
C 1.774 1.737 -1.962
C -2.177 -1.402 1.025
C 1.550 0.637 -0.918
H 1.992 1.307 -2.940
H -3.476 0.409 0.861

Rotational constants (GHz): 2.131, 0.498, 0.460

### O=C(O)Cc1n[nH]c(B(O)O)n1, C4H6BN3O4

18
C4H6BN3O4
N -1.418 1.271 0.003
C 0.008 0.080 -0.924
O -1.363 2.366 2.821
O 0.691 1.230 3.140
H -2.258 1.808 0.122
H 1.298 0.660 2.659
C 0.566 -2.230 -1.642
O 1.375 -2.954 -2.444
C -0.436 1.053 0.896
H 1.761 -0.512 -1.979
C 0.702 -0.756 -1.936
O -0.162 -2.726 -0.828
B -0.361 1.575 2.364
H 0.279 -0.574 -2.923
N 0.494 0.293 0.325
H 1.217 -3.879 -2.219
N -1.156 0.662 -1.167
H -1.234 2.633 3.734

Rotational constants (GHz): 2.253, 0.452, 0.410

### CON1CCCC1=O, C5H9NO2

17
C5H9NO2
H 2.312 -0.460 0.148
H 1.234 1.682 0.067
O -1.533 -1.672 -0.044
H 2.206 -0.126 1.877
H 1.028 -2.412 0.759
C 0.730 0.908 0.640
C 0.637 -1.453 1.087
H 0.290 1.359 1.535
C -0.549 -1.032 0.242
C 1.624 -0.287 0.974
H -0.718 1.303 -2.466
H 0.267 -1.573 2.107
N -0.292 0.264 -0.162
H -1.816 -0.083 -2.193
C -1.593 0.947 -1.922
H -2.449 1.581 -2.132
O -1.378 1.053 -0.516

Rotational constants (GHz): 3.425, 1.859, 1.316

### CC(C)(CC#N)[C@]1(C(F)F)CC[C@@H](C(F)F)OC1, C12H17F4NO

35
C12H17F4NO
F 0.986 1.986 4.368
O -0.839 -0.113 2.201
C -0.298 0.077 -0.187
H -1.101 0.423 -2.896
C 0.314 0.594 2.611
F -1.212 2.100 -1.100
H 2.214 -0.580 -1.523
H -1.566 -1.378 0.831
H -0.094 2.403 1.530
H 0.536 0.997 -2.627
F -0.177 0.210 4.876
H 1.771 0.311 0.338
H -0.759 -2.713 -0.828
H 1.588 -2.075 -2.199
C -0.033 1.189 3.956
H 1.606 2.146 1.885
C 0.029 -0.785 -1.464
N 0.723 -1.182 -4.871
C 0.689 1.644 1.582
C 0.370 -0.608 -3.931
H -0.698 -2.486 -2.563
H -1.876 1.350 0.612
H 1.148 -0.104 2.762
C -0.918 -1.984 -1.621
H 1.126 1.689 -0.535
C 0.899 0.954 0.236
H -0.950 1.777 3.932
C -0.075 0.100 -2.730
C -1.510 1.000 -0.349
F -2.551 0.381 -0.971
H 0.167 -1.571 1.146
C -0.637 -0.842 1.003
H -1.965 -1.695 -1.625
C 1.455 -1.351 -1.397
H 1.638 -1.866 -0.455

Rotational constants (GHz): 0.878, 0.216, 0.210